Proton affinities of NC(=O)c1ccc(N)o1, computed (isolated molecules, 298.15 K, ±2 kJ/mol):

ion formed: atom; proton affinity (kJ/mol)
NC(=[OH+])c1ccc(N)o1: O; 926
NC(=O)c1ccc([NH3+])o1: N; 823